## Electron affinities of radicals, calculated (isolated molecules, 298.15 K, machine-learned potential, ±3 kJ/mol)

| radical | anion | electron affinity (kJ/mol) |
| --- | --- | --- |
| CCC#CCC([NH])=O | CCC#CCC([NH-])=O | 283 |
| [CH2]S(=O)(=O)c1c(CO)cccc1N=Cc1cnc2[nH]nnc2c1 | [CH2-]S(=O)(=O)c1c(CO)cccc1N=Cc1cnc2[nH]nnc2c1 | 267 |
| CS(=O)(=O)c1c(C[O])cccc1N=Cc1cnc2[nH]nnc2c1 | CS(=O)(=O)c1c(C[O-])cccc1N=Cc1cnc2[nH]nnc2c1 | 267 |
| CS(=O)(=O)c1c(CO)cccc1N=Cc1cnc2c(c1)N=N[N]2 | CS(=O)(=O)c1c(CO)cccc1N=Cc1cnc2[n-]nnc2c1 | 425 |
| N#Cc1cc(Cl)ccc1[NH] | N#Cc1cc(Cl)ccc1[NH-] | 262 |